Calculated heats of reaction (gas phase, 298.15 K, machine-learned potential, ±0.5 kcal/mol)

reaction: type; reaction enthalpy (kcal/mol); Gibbs energy of reaction (kcal/mol)
OCC(O)CS + ClCl ⇌ OCC(O)C(S)Cl + Cl: chlorination of a saturated carbon; -26.4; -25.4
OCC(O)CS ⇌ C=C(O)CS + O: loss of water; 6.2; -5.0
OCC(O)CS ⇌ O=C(CO)CS + [H][H]: loss of hydrogen from the alcohol; 17.4; 8.0
OCC(O)CS + C ⇌ CCS + OCCO: exchange of groups with methane; 8.5; 5.8
OCC(O)CS + C ⇌ CC(O)CO + CS: exchange of groups with methane; 5.0; 2.4
OCC(O)CS ⇌ OCC=CS + O: loss of water; 13.6; 1.6
OCC(O)CS + ClCl ⇌ OC(Cl)C(O)CS + Cl: chlorination of a saturated carbon; -33.0; -32.5
OCC(O)CS ⇌ O=CC(O)CS + [H][H]: loss of hydrogen from the alcohol; 19.2; 10.4
NCOC(=O)C(N)CO ⇌ NCOC(=O)C(N)C=O + [H][H]: loss of hydrogen from the alcohol; 20.5; 11.6
NCOC(=O)C(N)CO ⇌ C=C(N)C(=O)OCN + O: loss of water; 3.8; -7.1
NCOC(=O)C(N)CO + C ⇌ CCO + NCOC(=O)CN: exchange of groups with methane; 7.1; 4.1
NCOC(=O)C(N)CO + ClCl ⇌ NCOC(=O)C(N)(Cl)CO + Cl: chlorination of a saturated carbon; -29.2; -28.5
NCOC(=O)C(N)CO + O ⇌ NC(CO)C(=O)O + NCO: hydrolysis of the C(=O)-O bond; 3.9; 3.1
NCOC(=O)C(N)CO + C ⇌ CC(N)C(=O)OCN + CO: exchange of groups with methane; 7.3; 5.5
NCOC(=O)C(N)CO + ClCl ⇌ NCOC(=O)C(N)C(O)Cl + Cl: chlorination of a saturated carbon; -33.9; -32.7